# Conformers (calculated, gas phase, atoms numbered as in the SMILES, hydrogens last, machine-learned potential, ±0.1 kcal/mol)

## CC(=O)Nc1ccc2ccc(C(F)(F)F)nc2c1

| conformer | shape | energy above the lowest (kcal/mol) |
| --- | --- | --- |
| 1 | C1-C2-N4-C5 -177°; C2-N4-C5-C6 -2°; C10-C11-C12-F13 -72° | 0.00 |
| 2 | C1-C2-N4-C5 179°; C2-N4-C5-C6 -179°; C10-C11-C12-F13 -43° | 0.79 |
| 3 | C1-C2-N4-C5 0°; C2-N4-C5-C6 180°; C10-C11-C12-F13 -169° | 3.38 |
| 4 | C1-C2-N4-C5 2°; C2-N4-C5-C6 -1°; C10-C11-C12-F13 -71° | 4.62 |

## CC(=O)Nc1ccc2ccc(C(N)=O)cc2n1

| conformer | shape | energy above the lowest (kcal/mol) |
| --- | --- | --- |
| 1 | C1-C2-N4-C5 178°; C2-N4-C5-C6 1°; C10-C11-C12-N13 -161°; C11-C12-N13-H26 20° | 0.00 |
| 2 | C1-C2-N4-C5 -178°; C2-N4-C5-C6 -1°; C10-C11-C12-N13 21°; C11-C12-N13-H26 22° | 0.77 |
| 3 | C1-C2-N4-C5 0°; C2-N4-C5-C6 180°; C10-C11-C12-N13 161°; C11-C12-N13-H26 -173° | 3.00 |
| 4 | C1-C2-N4-C5 0°; C2-N4-C5-C6 -179°; C10-C11-C12-N13 -22°; C11-C12-N13-H26 -172° | 3.77 |
| 5 | C1-C2-N4-C5 0°; C2-N4-C5-C6 0°; C10-C11-C12-N13 163°; C11-C12-N13-H26 -19° | 4.97 |

## CC(=O)Nc1ccc2ccc(C(N)=O)nc2c1

| conformer | shape | energy above the lowest (kcal/mol) |
| --- | --- | --- |
| 1 | C1-C2-N4-C5 178°; C2-N4-C5-C6 -178°; C10-C11-C12-N13 -180°; C11-C12-N13-H26 -179° | 0.00 |
| 2 | C1-C2-N4-C5 -178°; C2-N4-C5-C6 -1°; C10-C11-C12-N13 -180°; C11-C12-N13-H26 -179° | 0.05 |
| 3 | C1-C2-N4-C5 -5°; C2-N4-C5-C6 50°; C10-C11-C12-N13 -180°; C11-C12-N13-H26 0° | 2.94 |
| 4 | C1-C2-N4-C5 1°; C2-N4-C5-C6 179°; C10-C11-C12-N13 -180°; C11-C12-N13-H26 0° | 3.21 |

## CC(=O)Nc1ccc2ccc(C)nc2c1

| conformer | shape | energy above the lowest (kcal/mol) |
| --- | --- | --- |
| 1 | C1-C2-N4-C5 -178°; C2-N4-C5-C6 -2° | 0.00 |
| 2 | C1-C2-N4-C5 -177°; C2-N4-C5-C6 178° | 0.69 |
| 3 | C1-C2-N4-C5 -1°; C2-N4-C5-C6 -141° | 2.31 |
| 4 | C1-C2-N4-C5 1°; C2-N4-C5-C6 179° | 3.03 |
| 5 | C1-C2-N4-C5 -1°; C2-N4-C5-C6 1° | 4.10 |

## CC(=O)Nc1ccc2ccc(Cl)cc2n1

| conformer | shape | energy above the lowest (kcal/mol) |
| --- | --- | --- |
| 1 | C1-C2-N4-C5 -179°; C2-N4-C5-C6 0° | 0.00 |
| 2 | C1-C2-N4-C5 0°; C2-N4-C5-C6 -180° | 2.99 |
| 3 | C1-C2-N4-C5 -1°; C2-N4-C5-C6 1° | 5.07 |

## CC(=O)Nc1ccc2ccc(F)cc2n1

| conformer | shape | energy above the lowest (kcal/mol) |
| --- | --- | --- |
| 1 | C1-C2-N4-C5 178°; C2-N4-C5-C6 1° | 0.00 |
| 2 | C1-C2-N4-C5 1°; C2-N4-C5-C6 179° | 2.96 |
| 3 | C1-C2-N4-C5 0°; C2-N4-C5-C6 0° | 4.98 |